## Tautomers (computed, isolated molecules, 298.15 K, ±1.7 kJ/mol)

tautomer A	tautomer B	ΔH (A to B) (kJ/mol)	ΔG (A to B) (kJ/mol)
COC(=O)c1cnn[nH]1	COC(=O)c1cn[nH]n1	-6.4	-6.7
COC(=O)c1c[nH]nn1	COC(=O)c1cn[nH]n1	-12.1	-12.2
COC(O)=C1C=NN=N1	COC(=O)c1cn[nH]n1	-126.0	-127.3
COC(=O)C1C=NN=N1	COC(=O)c1cn[nH]n1	-128.0	-126.5
CC(C)(C)N1CC(Br)C=C1O	CC(C)(C)N1CC(Br)CC1=O	-106.0	-103.5